## Isomers (calculated, gas phase, 298.15 K, machine-learned potential, ±0.007 eV)

### C5H7NS

isomer: enthalpy above the lowest of these (eV)
CC#CC/N=C\S: 0.000
CC#CC/N=C/S: 0.012

### C5H8N2

C#CC/C(N)=N/C: 0.000
C#CC/C(N)=N\C: 0.083